Bonds broken and formed (computed, gas phase, 298.15 K, bond dissociation enthalpies in kcal/mol, ±0.5 kcal/mol):

C#CC12CCC1NCN2 + N -> C#CN + C1NC2CCC2N1; broken C-C in C#CC12CCC1NCN2 127.4, N-H in N 107.2; formed C-N in C#CN 120.8, C-H in C1NC2CCC2N1 99.3; ΔH 234.6 - 220.1 = 14.5 kcal/mol